**Reaction enthalpies from bond strengths (computed, gas phase, 298.15 K, bond dissociation enthalpies in kJ/mol, from a machine-learned potential, ±2 kJ/mol)**

N#CC=CC(=O)CC#N + methane, C → CC(=O)CC#N + acrylonitrile, C=CC#N: ΔH 6.6 kJ/mol
  broken: C-C in N#CC=CC(=O)CC#N 408.0, C-H in methane, C 438.0
  formed: C-C in CC(=O)CC#N 364.9, C-H in acrylonitrile, C=CC#N 474.5

Cc1cc(S)no1 + water, O → OCc1cc(S)no1 + hydrogen, [H][H]: ΔH 106.8 kJ/mol
  broken: C-H in Cc1cc(S)no1 378.0, O-H in water, O 496.4
  formed: C-O in OCc1cc(S)no1 332.2, H-H in hydrogen, [H][H] 435.4

NC(=O)c1cccc(N)c1 + ammonia, N → urea, NC(N)=O + aniline, Nc1ccccc1: ΔH -5.3 kJ/mol
  broken: C-C in NC(=O)c1cccc(N)c1 421.9, N-H in ammonia, N 448.6
  formed: C-N in urea, NC(N)=O 405.5, C-H in aniline, Nc1ccccc1 470.3